# Car of single atoms of F and Li, Li22F4, computed

Start (Å):
Li -5.89 -0.02 0.09
Li -4.20 0.03 0.00
Li -2.36 -0.08 0.04
Li -0.63 0.05 -0.01
Li 1.07 0.04 0.11
Li 2.88 0.07 0.03
Li 4.46 0.06 0.06
Li 5.85 0.37 0.03
Li 5.72 2.05 0.05
Li 4.45 2.25 -0.09
Li 2.71 2.53 0.03
Li 2.02 4.06 -0.03
Li 0.64 4.70 -0.02
Li -1.04 4.63 0.03
Li -2.52 4.32 0.05
Li -3.18 2.77 -0.10
Li -4.71 2.35 0.03
Li -5.81 1.72 0.01
F -1.87 -1.77 0.01
F -5.07 -1.72 0.05
F -4.25 -3.15 -0.06
F -2.65 -3.14 -0.05
Li 5.21 -1.68 0.02
Li 1.86 -1.63 0.01
Li 2.65 -3.03 -0.07
Li 4.35 -3.17 -0.00

Relaxed: Li22F4
Energy released: 65.4 eV, ±2%

Heated to 2200 K, 1.5 ps at each temperature: 2 Li8F2, 2 Li2 and 2 Li

# Cube of single atoms of Br and K, K9Br9

Start (Å):
K 3.44 0.03 0.03
Br 6.68 -0.02 -0.04
K 6.95 3.09 -0.01
Br 6.95 6.29 0.08
K 4.36 6.93 -0.09
Br 1.13 7.05 0.09
K -0.03 4.79 -0.01
Br 0.01 0.06 5.16
K 4.71 -0.03 6.95
Br 7.03 1.15 7.01
K 7.08 4.49 6.98
Br 6.22 7.14 7.04
K 3.08 7.02 6.98
Br 0.02 6.61 7.00
K -0.02 3.42 6.99
Br 7.14 -0.04 3.50
K 7.07 7.12 3.47
Br -0.01 7.01 3.59

Relaxed: K9Br9
Energy released: 12.5 eV, ±2%

# House of single atoms of C, C16

Start (Å):
C -2.35 -0.09 -0.03
C -1.23 0.11 -0.03
C -0.15 0.02 0.00
C 0.94 -0.03 -0.09
C 2.03 0.03 0.06
C 2.48 0.84 0.14
C 2.35 1.93 -0.04
C 2.33 2.95 0.06
C 1.78 3.88 0.04
C 0.93 4.71 0.06
C 0.30 5.45 -0.04
C -0.71 4.75 -0.03
C -1.42 4.10 -0.07
C -2.34 3.24 0.08
C -2.44 2.31 -0.05
C -2.31 1.03 -0.05

Relaxed: C16
Energy released: 1274 kcal/mol, ±2%

Relaxed positions (Å):
C (-2.44, -0.03, -0.10); C (-1.33, -0.82, -0.07); C (-0.14, -1.10, -0.04); C (1.20, -0.89, 0.01); C (2.24, -0.24, 0.05); C (3.04, 0.86, 0.08); C (3.32, 2.05, 0.10); C (3.10, 3.39, 0.11); C (2.46, 4.43, 0.10); C (1.36, 5.23, 0.07); C (0.17, 5.51, 0.04); C (-1.17, 5.29, -0.01); C (-2.22, 4.65, -0.04); C (-3.01, 3.55, -0.08); C (-3.30, 2.35, -0.10); C (-3.08, 1.01, -0.11)

# Ladder of single atoms of S and Zn, Zn9S8

Start (Å):
S (-0.03, -0.05, 0.04); S (-0.00, 1.91, 0.04); S (0.12, 3.98, -0.05); Zn (0.06, 5.97, 0.00); Zn (0.07, 7.80, 0.02); Zn (0.03, 9.80, 0.15); S (-0.04, 11.76, -0.01); Zn (4.27, -0.03, 0.09); Zn (4.20, 1.89, -0.00); S (4.22, 3.94, -0.03); S (4.21, 5.89, 0.11); S (4.19, 7.96, -0.05); Zn (4.19, 9.90, -0.04); Zn (4.13, 11.89, -0.10); Zn (2.15, 2.16, 0.00); S (2.14, 6.33, -0.13); Zn (2.08, 10.06, 0.07)

Relaxed: Zn9S8
Energy released: 1890 kJ/mol, ±2%

Relaxed positions (Å):
S 0.60 -2.65 0.55
S 0.33 -0.70 0.47
S -0.84 3.92 0.34
Zn -0.09 5.93 0.13
Zn 0.32 8.39 -0.02
Zn 0.92 10.64 0.20
S 2.37 12.25 0.47
Zn 2.72 -2.15 -0.57
Zn 2.32 0.23 -0.63
S 2.83 2.28 -1.11
S 2.83 7.41 0.85
S 4.45 8.51 0.24
Zn 5.96 12.04 0.06
Zn 4.55 14.64 0.12
Zn 1.01 3.12 -0.39
S 1.93 6.74 -0.92
Zn 3.79 10.61 0.32

Heated to 2200 K, 1.5 ps at each temperature: Zn5S8 and 4 Zn

# Stick-man of single atoms of Br and K, K11Br9

Start (Å):
K 3.32 0.03 0.04
K 1.62 2.87 0.01
K -1.58 2.89 -0.01
K -3.32 -0.07 0.00
K -1.66 -2.81 -0.10
K 1.62 -2.95 -0.01
Br 0.06 -6.67 -0.12
Br 0.04 -9.93 -0.08
Br 0.03 -13.10 0.19
K -7.65 -2.79 0.06
K -4.85 -4.15 0.04
K -2.24 -5.45 -0.00
K 5.25 -2.26 0.01
K 7.72 -0.38 -0.07
Br -5.51 -21.93 0.08
Br -3.91 -19.41 0.02
Br -2.34 -16.84 0.01
Br 2.29 -16.98 0.04
Br 3.74 -19.41 0.10
Br 5.53 -22.00 -0.05

Relaxed: K11Br9
Energy released: 912 kcal/mol, ±2%

Relaxed positions (Å):
K 1.52 -7.94 1.94
K -0.11 -4.38 1.13
K -2.18 -1.03 -1.19
K -4.03 -4.77 -0.67
K -0.21 -6.01 -2.52
K 1.67 -13.92 0.04
Br 2.23 -5.96 -0.56
Br 1.50 -5.06 3.53
Br -1.82 -6.88 0.17
K -8.83 -6.63 -1.12
K -3.36 -9.13 -1.41
K 0.81 -10.14 -2.20
K 4.22 -11.45 2.35
K 4.20 -5.53 2.10
Br -5.93 -7.22 -1.29
Br -1.39 -8.56 -3.74
Br 0.12 -13.11 -2.45
Br 4.57 -8.40 3.03
Br 3.62 -14.46 2.30
Br 1.59 -10.76 0.71

# Wheel of single atoms of C, C27

Start (Å):
C (4.66, 0.05, 0.16); C (4.27, 1.62, -0.08); C (3.51, 2.96, 0.07); C (2.33, 4.04, 0.02); C (0.71, 4.59, 0.09); C (-0.70, 4.54, -0.06); C (-2.46, 4.00, -0.06); C (-3.61, 2.94, -0.03); C (-4.30, 1.64, 0.03); C (-4.64, 0.03, 0.03); C (-4.24, -1.56, 0.05); C (-3.48, -2.92, 0.05); C (-2.40, -4.07, 0.05); C (-0.91, -4.59, -0.01); C (0.72, -4.49, 0.02); C (2.42, -3.99, 0.05); C (3.51, -3.02, -0.03); C (4.23, -1.54, -0.03); C (-3.14, 0.02, -0.07); C (-1.53, 0.03, -0.00); C (0.11, 0.03, 0.06); C (1.56, -0.05, 0.06); C (3.09, -0.13, -0.04); C (-0.07, -3.18, -0.01); C (0.04, -1.59, 0.07); C (-0.06, 1.64, 0.02); C (0.10, 3.16, -0.00)

Relaxed: C27
Energy released: 4762 kJ/mol, ±2%